Conformers (calculated, gas phase, atoms numbered as in the SMILES, hydrogens last, ±0.004 eV):

C#CNC(=O)n1nc(C#N)c(OC)n1

conformer	shape	relative energy (eV)
1	C2-N3-C4-O5 0°; N3-C4-N6-N7 0°; C8-C11-O12-C13 -180°	0.000
2	C2-N3-C4-O5 0°; N3-C4-N6-N7 -180°; C8-C11-O12-C13 -180°	0.037
3	C2-N3-C4-O5 0°; N3-C4-N6-N7 -180°; C8-C11-O12-C13 0°	0.133
4	C2-N3-C4-O5 0°; N3-C4-N6-N7 0°; C8-C11-O12-C13 -1°	0.160
5	C2-N3-C4-O5 -179°; N3-C4-N6-N7 0°; C8-C11-O12-C13 180°	0.277

19
C#CNC(=O)n1nc(C#N)c(OC)n1 conformer 1, 0.000 eV
C 1.38 4.16 -2.67
C 1.12 3.07 -2.23
N 0.82 1.85 -1.74
C 0.34 1.68 -0.48
O 0.12 2.53 0.33
N 0.10 0.29 -0.20
N 0.34 -0.66 -1.09
C 0.00 -1.77 -0.46
C 0.10 -3.06 -1.06
N 0.16 -4.12 -1.51
C -0.45 -1.42 0.84
O -0.86 -2.28 1.76
C -1.26 -1.67 3.00
N -0.38 -0.12 0.98
H 1.61 5.12 -3.05
H 0.96 1.02 -2.31
H -2.09 -0.99 2.83
H -1.57 -2.50 3.63
H -0.43 -1.13 3.44

19
C#CNC(=O)n1nc(C#N)c(OC)n1 conformer 2, 0.037 eV
C -1.28 1.13 4.53
C -0.94 0.83 3.42
N -0.57 0.50 2.16
C 0.34 -0.49 1.93
O 0.91 -1.17 2.74
N 0.56 -0.65 0.52
N 1.39 -1.55 0.04
C 1.31 -1.38 -1.27
C 2.06 -2.16 -2.20
N 2.64 -2.76 -3.00
C 0.39 -0.34 -1.54
O 0.06 0.10 -2.74
C -0.89 1.17 -2.76
N -0.08 0.12 -0.40
H -1.58 1.39 5.52
H -0.96 0.98 1.37
H -0.50 2.03 -2.22
H -1.04 1.40 -3.80
H -1.82 0.84 -2.30

19
C#CNC(=O)n1nc(C#N)c(OC)n1 conformer 3, 0.133 eV
C 3.85 1.77 3.16
C 2.98 1.32 2.46
N 2.01 0.81 1.68
C 1.30 1.59 0.82
O 1.41 2.76 0.63
N 0.33 0.79 0.11
N -0.48 1.32 -0.78
C -1.20 0.29 -1.20
C -2.21 0.46 -2.19
N -3.04 0.57 -2.99
C -0.77 -0.88 -0.50
O -1.16 -2.14 -0.54
C -2.22 -2.46 -1.45
N 0.20 -0.52 0.32
H 4.61 2.17 3.78
H 1.79 -0.18 1.71
H -1.92 -2.24 -2.47
H -2.38 -3.53 -1.33
H -3.12 -1.92 -1.19

19
C#CNC(=O)n1nc(C#N)c(OC)n1 conformer 4, 0.160 eV
C -0.33 4.90 2.10
C -0.17 3.78 1.68
N 0.01 2.53 1.22
C -0.85 1.97 0.31
O -1.82 2.47 -0.17
N -0.44 0.63 -0.02
N 0.64 0.07 0.51
C 0.67 -1.14 -0.04
C 1.70 -2.06 0.29
N 2.53 -2.82 0.56
C -0.44 -1.25 -0.92
O -0.87 -2.22 -1.71
C -0.09 -3.42 -1.71
N -1.12 -0.11 -0.89
H -0.47 5.88 2.46
H 0.79 1.97 1.53
H 0.92 -3.22 -2.06
H -0.07 -3.87 -0.72
H -0.59 -4.09 -2.41

C#CN[C@H](C)[C@@]1(OC(F)(F)F)CCC(F)(F)S1

conformer	shape	relative energy (eV)
1	C2-N3-C4-C5 -148°; N3-C4-C6-O7 176°; C4-C6-O7-C8 84°; C6-O7-C8-F9 -162°	0.000
2	C2-N3-C4-C5 -150°; N3-C4-C6-O7 -173°; C4-C6-O7-C8 -153°; C6-O7-C8-F9 -44°	0.010
3	C2-N3-C4-C5 -146°; N3-C4-C6-O7 -172°; C4-C6-O7-C8 -121°; C6-O7-C8-F9 -65°	0.012
4	C2-N3-C4-C5 -72°; N3-C4-C6-O7 61°; C4-C6-O7-C8 170°; C6-O7-C8-F9 -67°	0.019
5	C2-N3-C4-C5 -77°; N3-C4-C6-O7 -178°; C4-C6-O7-C8 163°; C6-O7-C8-F9 39°	0.030

C#CN[C@](Cl)(Br)c1onc(C#N)c1B(O)O[P@](C)COC

conformer	shape	relative energy (eV)
1	C2-N3-C4-Cl5 54°; N3-C4-C7-O8 -129°; C10-C13-B14-O15 -8°; C13-B14-O15-H24 3°; C13-B14-O16-P17 -173°; hydrogen bond N3-H···O16 2.01 Å	0.000
2	C2-N3-C4-Cl5 -177°; N3-C4-C7-O8 148°; C10-C13-B14-O15 -39°; C13-B14-O15-H24 173°; C13-B14-O16-P17 153°; hydrogen bond O15-H···O20 1.79 Å	0.066
3	C2-N3-C4-Cl5 -65°; N3-C4-C7-O8 -158°; C10-C13-B14-O15 -140°; C13-B14-O15-H24 176°; C13-B14-O16-P17 -165°	0.077
4	C2-N3-C4-Cl5 -174°; N3-C4-C7-O8 140°; C10-C13-B14-O15 -19°; C13-B14-O15-H24 -1°; C13-B14-O16-P17 170°	0.250
5	C2-N3-C4-Cl5 -176°; N3-C4-C7-O8 -48°; C10-C13-B14-O15 -87°; C13-B14-O15-H24 176°; C13-B14-O16-P17 22°	0.278

C#CN[C@](N)(C(C)=O)[C@@](SC)(c1cnc(C#N)s1)c1nnns1

conformer	shape	relative energy (eV)
1	C2-N3-C4-N5 -20°; N3-C4-N5-H26 65°; N3-C4-C6-C7 154°; N3-C4-C9-S10 58°; C4-C9-S10-C11 177°; hydrogen bond N5-H···N20 2.27 Å	0.000
2	C2-N3-C4-N5 -36°; N3-C4-N5-H26 166°; N3-C4-C6-C7 43°; N3-C4-C9-S10 -174°; C4-C9-S10-C11 154°; hydrogen bond N3-H···N20 2.09 Å	0.025
3	C2-N3-C4-N5 63°; N3-C4-N5-H26 -1°; N3-C4-C6-C7 -46°; N3-C4-C9-S10 53°; C4-C9-S10-C11 -166°; hydrogen bond N5-H···O8 2.05 Å	0.051
4	C2-N3-C4-N5 66°; N3-C4-N5-H26 -24°; N3-C4-C6-C7 -38°; N3-C4-C9-S10 58°; C4-C9-S10-C11 -63°; hydrogen bond N3-H···N20 2.00 Å; hydrogen bond N5-H···O8 2.12 Å	0.055
5	C2-N3-C4-N5 -40°; N3-C4-N5-H26 -65°; N3-C4-C6-C7 134°; N3-C4-C9-S10 179°; C4-C9-S10-C11 175°	0.062

C#CN[C@H](O)c1ncnnc1C(F)(F)F

conformer	shape	relative energy (eV)
1	C2-N3-C4-O5 -65°; N3-C4-O5-H19 66°; N3-C4-C6-N7 39°; N10-C11-C12-F13 -115°	0.000
2	C2-N3-C4-O5 -77°; N3-C4-O5-H19 -105°; N3-C4-C6-N7 115°; N10-C11-C12-F13 32°; hydrogen bond O5-H···N7 2.00 Å	0.052
3	C2-N3-C4-O5 -157°; N3-C4-O5-H19 58°; N3-C4-C6-N7 10°; N10-C11-C12-F13 -31°	0.072
4	C2-N3-C4-O5 -167°; N3-C4-O5-H19 -76°; N3-C4-C6-N7 63°; N10-C11-C12-F13 -120°	0.105
5	C2-N3-C4-O5 -74°; N3-C4-O5-H19 62°; N3-C4-C6-N7 -99°; N10-C11-C12-F13 142°	0.107

C#CN[C@]1(C(C)C)C[C@@H](C(=O)c2ccc[nH]2)CN(C)C1

conformer	shape	relative energy (eV)
1	C2-N3-C4-C5 54°; N3-C4-C5-C6 171°; C8-C9-C10-O11 101°; C9-C10-C12-C13 -1°	0.000
2	C2-N3-C4-C5 -67°; N3-C4-C5-C6 172°; C8-C9-C10-O11 30°; C9-C10-C12-C13 3°; N3 on C4 axial; C5 on C4 equatorial; C10 on C9 equatorial; C19 on N18 axial	0.036
3	C2-N3-C4-C5 62°; N3-C4-C5-C6 -173°; C8-C9-C10-O11 -108°; C9-C10-C12-C13 -178°; hydrogen bond N16-H···N18 1.90 Å	0.037
4	C2-N3-C4-C5 177°; N3-C4-C5-C6 166°; C8-C9-C10-O11 21°; C9-C10-C12-C13 4°	0.115
5	C2-N3-C4-C5 -84°; N3-C4-C5-C6 174°; C8-C9-C10-O11 18°; C9-C10-C12-C13 4°	0.128